## Reaction enthalpies from bond strengths (calculated, gas phase, 298.15 K, bond dissociation enthalpies in kJ/mol, machine-learned potential, ±3 kJ/mol)

OCc1ccc2nc(C(F)(F)F)[nH]c2c1 + OO -> Oc1ccc2nc(C(F)(F)F)[nH]c2c1 + OCO: ΔH -252 kJ/mol
  broken: C-C in OCc1ccc2nc(C(F)(F)F)[nH]c2c1 417, O-O in OO 210
  formed: C-O in Oc1ccc2nc(C(F)(F)F)[nH]c2c1 466, C-O in OCO 413